Computed enthalpies of homolysis of C#CC(C=C)OCC=Cc1ccc(Cl)cc1 (gas phase, 298.15 K, ±0.6 kcal/mol)

bond: radicals formed; enthalpy of homolysis (kcal/mol)
- C-C: [C]#C + C=C[CH]OCC=Cc1ccc(Cl)cc1; 104.0
- C-C: C#C[CH]OCC=Cc1ccc(Cl)cc1 + [CH]=C; 86.4
- C-O: C#C[CH]C=C + [O]CC=Cc1ccc(Cl)cc1; 63.4
- C-O: C#CC([O])C=C + [CH2]C=Cc1ccc(Cl)cc1; 68.4
- C-C: C#CC(C=C)O[CH2] + [CH]=Cc1ccc(Cl)cc1; 99.2
- C-C: [CH]=CCOC(C#C)C=C + Clc1cc[c]cc1; 117.9
- C-Cl: C#CC(C=C)OCC=Cc1cc[c]cc1 + [Cl]; 97.1
- C-H: [C]#CC(C=C)OCC=Cc1ccc(Cl)cc1 + [H]; 132.9
- C-H: C#C[C](C=C)OCC=Cc1ccc(Cl)cc1 + [H]; 73.4
- C-H: C#CC([C]=C)OCC=Cc1ccc(Cl)cc1 + [H]; 110.5
- C-H: [CH]=CC(C#C)OCC=Cc1ccc(Cl)cc1 + [H]; 112.0
- C-H: C#CC(C=C)O[CH]C=Cc1ccc(Cl)cc1 + [H]; 77.2
- C-H: C#CC(C=C)OC[C]=Cc1ccc(Cl)cc1 + [H]; 109.1
- C-H: C#CC(C=C)OCC=[C]c1ccc(Cl)cc1 + [H]; 104.8
- C-H: C#CC(C=C)OCC=Cc1[c]cc(Cl)cc1 + [H]; 112.7
- C-H: C#CC(C=C)OCC=Cc1c[c]c(Cl)cc1 + [H]; 114.5